Bond dissociation enthalpy by substituent, computed (isolated molecules, 298.15 K, ±2 kJ/mol)

substituent	molecule	product	bond dissociation enthalpy (kJ/mol)
ethyl	CCc1cnc(N(C)C)cn1	CCc1cnc(N(C)C)[c]n1 + [H]	433
methyl	Cc1cnc(N(C)C)cn1	Cc1cnc(N(C)C)[c]n1 + [H]	433
phenyl	CN(C)c1cnc(-c2ccccc2)cn1	CN(C)c1[c]nc(-c2ccccc2)cn1 + [H]	433
ethynyl	C#Cc1cnc(N(C)C)cn1	C#Cc1cnc(N(C)C)[c]n1 + [H]	434
benzyl	CN(C)c1cnc(Cc2ccccc2)cn1	CN(C)c1[c]nc(Cc2ccccc2)cn1 + [H]	434
cyclopropyl	CN(C)c1cnc(C2CC2)cn1	CN(C)c1[c]nc(C2CC2)cn1 + [H]	434
cyano	CN(C)c1cnc(C#N)cn1	CN(C)c1[c]nc(C#N)cn1 + [H]	436
acetamido	CC(=O)Nc1cnc(N(C)C)cn1	CC(=O)Nc1cnc(N(C)C)[c]n1 + [H]	439

substituent	molecule	product	bond dissociation enthalpy (kJ/mol)
acetoxy	CC(=O)OC(O)C(C)=O	CC(=O)OC(O)[C]=O + [CH3]	365
aminomethyl	CC(=O)C(O)CN	[CH3] + NCC(O)[C]=O	367
cyclopropyl	CC(=O)C(O)C1CC1	[CH3] + O=[C]C(O)C1CC1	368
2-hydroxyethyl	CC(=O)C(O)CCO	[CH3] + O=[C]C(O)CCO	368
chloro	CC(=O)C(O)Cl	[CH3] + O=[C]C(O)Cl	376
nitro	CC(=O)C(O)[N+](=O)[O-]	[CH3] + O=[C]C(O)[N+](=O)[O-]	378
cyano	CC(=O)C(O)C#N	[CH3] + N#CC(O)[C]=O	379
trifluoromethoxy	CC(=O)C(O)OC(F)(F)F	[CH3] + O=[C]C(O)OC(F)(F)F	380

substituent	molecule	product	bond dissociation enthalpy (kJ/mol)
bromo	C=CCC(N)CBr	C=CC[C](N)CBr + [H]	356
methylthio	C=CCC(N)CSC	C=CC[C](N)CSC + [H]	376
acetoxy	C=CCC(N)COC(C)=O	C=CC[C](N)COC(C)=O + [H]	378
mercapto	C=CCC(N)CS	C=CC[C](N)CS + [H]	378
fluoro	C=CCC(N)CF	C=CC[C](N)CF + [H]	379
cyclopropyl	C=CCC(N)CC1CC1	C=CC[C](N)CC1CC1 + [H]	381
carbamoyl	C=CCC(N)CC(N)=O	C=CC[C](N)CC(N)=O + [H]	381
phenyl	C=CCC(N)Cc1ccccc1	C=CC[C](N)Cc1ccccc1 + [H]	382